Bond dissociation enthalpy by substituent (calculated, isolated molecules, 298.15 K, ±0.6 kcal/mol)

| substituent | molecule | product | bond dissociation enthalpy (kcal/mol) |
| --- | --- | --- | --- |
| methyl | Cc1cccc(NC(=O)CCO)c1 | Cc1cc[c]c(NC(=O)CCO)c1 + [H] | 113.3 |
| formyl | O=Cc1cccc(NC(=O)CCO)c1 | O=Cc1cc[c]c(NC(=O)CCO)c1 + [H] | 113.3 |
| methylsulfonyl | CS(=O)(=O)c1cccc(NC(=O)CCO)c1 | CS(=O)(=O)c1cc[c]c(NC(=O)CCO)c1 + [H] | 113.4 |
| cyano | N#Cc1cccc(NC(=O)CCO)c1 | N#Cc1cc[c]c(NC(=O)CCO)c1 + [H] | 113.4 |
| trifluoromethyl | O=C(CCO)Nc1cccc(C(F)(F)F)c1 | O=C(CCO)Nc1[c]ccc(C(F)(F)F)c1 + [H] | 113.6 |
| methoxy | COc1cccc(NC(=O)CCO)c1 | COc1cc[c]c(NC(=O)CCO)c1 + [H] | 114.2 |
| hydroxy | O=C(CCO)Nc1cccc(O)c1 | O=C(CCO)Nc1[c]ccc(O)c1 + [H] | 114.2 |
| amino | Nc1cccc(NC(=O)CCO)c1 | Nc1cc[c]c(NC(=O)CCO)c1 + [H] | 114.2 |